Relaxed molecules, calculated positions (Å). Atoms in the order of the SMILES, hydrogens last

C#Cc1ccnc(C=O)n1:

Bonds of each atom but hydrogen, with their lengths:
C1: C2 1.204, H11 1.062
C2: C1 1.204, C3 1.432
C3: C2 1.432, C4 1.392, N10 1.341
C4: C3 1.392, C5 1.388, H12 1.080
C5: C4 1.388, N6 1.331, H13 1.082
N6: C5 1.331, C7 1.333
C7: N6 1.333, C8 1.504, N10 1.332
C8: C7 1.504, O9 1.203, H14 1.100
O9: C8 1.203
N10: C3 1.341, C7 1.332

Angles: C1–C2–C3 179°, C2–C3–C4 121°, C2–C3–N10 118°, C4–C3–N10 121°, C3–C4–C5 117°, C4–C5–N6 123°, C5–N6–C7 115°, N6–C7–C8 118°, N6–C7–N10 128°, C8–C7–N10 114°, C7–C8–O9 124°, C3–N10–C7 116°

{"atoms": ["C", "C", "C", "C", "C", "N", "C", "C", "O", "N", "H", "H", "H", "H"],
 "positions": [[-3.347, 0.891, 0.35], [-2.195, 0.609, 0.141], [-0.828, 0.285, -0.138], [-0.286, 0.49, -1.404], [1.047, 0.147, -1.583], [1.796, -0.356, -0.604], [1.177, -0.51, 0.566], [1.958, -1.077, 1.719], [3.11, -1.416, 1.647], [-0.089, -0.219, 0.861], [-4.36, 1.138, 0.55], [-0.884, 0.896, -2.206], [1.53, 0.28, -2.542], [1.369, -1.155, 2.645]]}

O=C(O)[C@@H]1C(=O)N[C@H]1CCl:

Bonds of each atom but hydrogen, with their lengths:
O1: C2 1.203
C2: O1 1.203, O3 1.342, C4 1.499
O3: C2 1.342, H11 0.966
C4: C2 1.499, C5 1.562, C8 1.544, H12 1.087
C5: C4 1.562, O6 1.197, N7 1.362
O6: C5 1.197
N7: C5 1.362, C8 1.465, H13 1.007
C8: C4 1.544, N7 1.465, C9 1.506, H14 1.087
C9: C8 1.506, Cl10 1.784, H15 1.086, H16 1.087
Cl10: C9 1.784

Angles: O1–C2–O3 124°, O1–C2–C4 125°, O3–C2–C4 111°, C2–C4–C5 113°, C2–C4–C8 116°, C5–C4–C8 85°, C4–C5–O6 135°, C4–C5–N7 91°, O6–C5–N7 134°, C5–N7–C8 96°, C4–C8–N7 88°, C4–C8–C9 115°, N7–C8–C9 114°, C8–C9–Cl10 110°

{"atoms": ["O", "C", "O", "C", "C", "O", "N", "C", "C", "Cl", "H", "H", "H", "H", "H", "H"],
 "positions": [[-0.292, 0.277, -2.471], [0.479, 0.747, -1.676], [1.443, 1.622, -2.001], [0.521, 0.412, -0.216], [1.322, -0.893, 0.091], [2.452, -1.25, -0.075], [0.209, -1.476, 0.616], [-0.697, -0.359, 0.337], [-1.334, 0.243, 1.562], [-2.46, -0.928, 2.299], [1.4, 1.739, -2.959], [0.859, 1.258, 0.377], [0.032, -2.419, 0.921], [-1.435, -0.585, -0.429], [-1.909, 1.128, 1.306], [-0.588, 0.485, 2.314]]}